## Conformers of O=C(Nc1cccnc1)N[C@@H]1CC[C@H]2CCOC[C@H]2C1 (computed, gas phase, atoms numbered as in the SMILES, hydrogens last, from a machine-learned potential, ±0.4 kJ/mol)

conformer,shape,relative energy (kJ/mol)
1,O1-C2-N3-C4 177°; C2-N3-C4-C5 54°; O1-C2-N10-C11 -4°; C2-N10-C11-C12 -155°; N10 on C11 equatorial; C15 on C14 equatorial; C18 on C19 axial; C13 on C14 axial; C20 on C19 equatorial,0.00
2,O1-C2-N3-C4 -1°; C2-N3-C4-C5 173°; O1-C2-N10-C11 11°; C2-N10-C11-C12 -163°; N10 on C11 equatorial; C15 on C14 equatorial; C18 on C19 axial; C13 on C14 axial; C20 on C19 equatorial,0.90
3,O1-C2-N3-C4 -5°; C2-N3-C4-C5 -145°; O1-C2-N10-C11 -7°; C2-N10-C11-C12 65°; N10 on C11 equatorial; C15 on C14 equatorial; C18 on C19 axial; C13 on C14 axial; C20 on C19 equatorial,9.20
4,O1-C2-N3-C4 4°; C2-N3-C4-C5 -21°; O1-C2-N10-C11 8°; C2-N10-C11-C12 -164°,15.90
5,O1-C2-N3-C4 1°; C2-N3-C4-C5 -13°; O1-C2-N10-C11 7°; C2-N10-C11-C12 65°,17.99